Electron affinities of radicals, computed (gas phase, 298.15 K, ±0.5 kcal/mol)

| radical | anion | electron affinity (kcal/mol) |
| --- | --- | --- |
| [CH2]S(=O)C(C=C)P(C)C | C=CC(P(C)C)S([CH2-])=O | 44.0 |
| C=C[C](P(C)C)S(C)=O | C=C[C-](P(C)C)S(C)=O | 45.2 |
| COc1coc(C[O])n1 | COc1coc(C[O-])n1 | 52.9 |
| CP(C)C([O])C(O)CO | CP(C)C([O-])C(O)CO | 63.9 |
| CP(C)C(O)C([O])CO | CP(C)C(O)C([O-])CO | 75.8 |